Reaction enthalpies from bond strengths (computed, isolated molecules, 298.15 K, bond dissociation enthalpies in kJ/mol, ±2 kJ/mol):

COC(=O)C(C)(C)C + BrBr -> CBr + COC(=O)C(C)(C)Br: ΔH -17.8 kJ/mol
  broken: C-C in COC(=O)C(C)(C)C 335.0, Br-Br in BrBr 192.5
  formed: C-Br in CBr 293.5, C-Br in COC(=O)C(C)(C)Br 251.8

COC(=O)C(C)(C)CN + [H][H] -> CC(C)(C=O)CN + CO: ΔH 40.3 kJ/mol
  broken: C-O in COC(=O)C(C)(C)CN 417.4, H-H in [H][H] 435.4
  formed: C-H in CC(C)(C=O)CN 374.4, O-H in CO 438.1